Calculated bonds broken and formed (isolated molecules, 298.15 K, bond dissociation enthalpies in kcal/mol, ±0.6 kcal/mol)

CC(C)C1CCC(F)C(C2CC2)C1 + hydrogen chloride, Cl -> CC(C)Cl + FC1CCCCC1C1CC1; broken C-C in CC(C)C1CCC(F)C(C2CC2)C1 85.6, Cl-H in hydrogen chloride, Cl 103.0; formed C-Cl in CC(C)Cl 85.3, C-H in FC1CCCCC1C1CC1 99.0; ΔH 188.6 - 184.3 = 4.3 kcal/mol